# Conformers (calculated, isolated molecules, atoms numbered as in the SMILES, hydrogens last, machine-learned potential, ±0.004 eV)

## O=C(CF)n1cnnn1

conformer	shape	relative energy (eV)
1	O1-C2-C3-F4 0°; O1-C2-N5-C6 0°	0.000
2	O1-C2-C3-F4 -116°; O1-C2-N5-C6 8°	0.099
3	O1-C2-C3-F4 -150°; O1-C2-N5-C6 -170°	0.211
4	O1-C2-C3-F4 0°; O1-C2-N5-C6 180°	0.286

## O=C(CN(O)c1nnoc1F)[C@H]1CCc2nnsc2C1

conformer	shape	relative energy (eV)
1	O1-C2-C3-N4 1°; C2-C3-N4-O5 66°; C3-N4-O5-H23 -91°; C3-N4-C6-N7 -39°; O1-C2-C12-C13 -85°; hydrogen bond O5-H···O1 2.24 Å	0.000
2	O1-C2-C3-N4 16°; C2-C3-N4-O5 -63°; C3-N4-O5-H23 61°; C3-N4-C6-N7 16°; O1-C2-C12-C13 144°; hydrogen bond O5-H···O1 1.98 Å	0.059
3	O1-C2-C3-N4 6°; C2-C3-N4-O5 -178°; C3-N4-O5-H23 126°; C3-N4-C6-N7 42°; O1-C2-C12-C13 -106°	0.093
4	O1-C2-C3-N4 -144°; C2-C3-N4-O5 -67°; C3-N4-O5-H23 -120°; C3-N4-C6-N7 -41°; O1-C2-C12-C13 -97°	0.095
5	O1-C2-C3-N4 -155°; C2-C3-N4-O5 -169°; C3-N4-O5-H23 119°; C3-N4-C6-N7 -25°; O1-C2-C12-C13 -112°	0.162

## O=C(CN(c1cccnn1)[C@H]1C[C@H](Br)SCN1)c1cnc[nH]1

conformer	shape	relative energy (eV)
1	O1-C2-C3-N4 6°; C2-C3-N4-C5 84°; C3-N4-C5-C6 -10°; C3-N4-C11-C12 116°; O1-C2-C18-C19 -177°; N4 on C11 equatorial; Br14 on C13 axial; hydrogen bond N17-H···N10 2.24 Å	0.000
2	O1-C2-C3-N4 -76°; C2-C3-N4-C5 -92°; C3-N4-C5-C6 179°; C3-N4-C11-C12 -95°; O1-C2-C18-C19 -16°; hydrogen bond N22-H···N10 1.91 Å	0.016
3	O1-C2-C3-N4 -151°; C2-C3-N4-C5 75°; C3-N4-C5-C6 -14°; C3-N4-C11-C12 -68°; O1-C2-C18-C19 -178°; N4 on C11 equatorial; Br14 on C13 axial	0.139
4	O1-C2-C3-N4 -81°; C2-C3-N4-C5 -98°; C3-N4-C5-C6 -177°; C3-N4-C11-C12 -98°; O1-C2-C18-C19 -13°; hydrogen bond N17-H···O1 2.10 Å; hydrogen bond N22-H···N10 1.90 Å	0.185
5	O1-C2-C3-N4 -19°; C2-C3-N4-C5 -82°; C3-N4-C5-C6 6°; C3-N4-C11-C12 116°; O1-C2-C18-C19 178°	0.237

## O=C(CN(c1cccnn1)[C@H]1C[C@@H](Br)SCN1)c1cnc[nH]1

conformer	shape	relative energy (eV)
1	O1-C2-C3-N4 -84°; C2-C3-N4-C5 -103°; C3-N4-C5-C6 -174°; C3-N4-C11-C12 -104°; O1-C2-C18-C19 -10°; N4 on C11 equatorial; Br14 on C13 equatorial; hydrogen bond N17-H···O1 2.11 Å; hydrogen bond N22-H···N10 1.90 Å	0.000
2	O1-C2-C3-N4 -87°; C2-C3-N4-C5 -105°; C3-N4-C5-C6 -174°; C3-N4-C11-C12 -103°; O1-C2-C18-C19 -8°; N4 on C11 equatorial; Br14 on C13 equatorial; hydrogen bond N17-H···O1 2.11 Å; hydrogen bond N22-H···N10 1.90 Å	0.001
3	O1-C2-C3-N4 89°; C2-C3-N4-C5 104°; C3-N4-C5-C6 173°; C3-N4-C11-C12 109°; O1-C2-C18-C19 7°; N4 on C11 equatorial; Br14 on C13 equatorial; hydrogen bond N22-H···N10 1.88 Å	0.055
4	O1-C2-C3-N4 -22°; C2-C3-N4-C5 -75°; C3-N4-C5-C6 -177°; C3-N4-C11-C12 -101°; O1-C2-C18-C19 -179°; N4 on C11 equatorial; Br14 on C13 equatorial	0.165
5	O1-C2-C3-N4 -78°; C2-C3-N4-C5 97°; C3-N4-C5-C6 -32°; C3-N4-C11-C12 -64°; O1-C2-C18-C19 -16°; N4 on C11 equatorial; Br14 on C13 equatorial; hydrogen bond N22-H···N17 2.04 Å	0.185